Reaction thermochemistry, computed (gas phase, 298.15 K, from a machine-learned potential, ±0.6 kcal/mol)

| reaction | type | reaction enthalpy (kcal/mol) | ΔG (kcal/mol) |
| --- | --- | --- | --- |
| CN(C)CCCCBr + hydrogen chloride, Cl = CN(C)CCCCCl + hydrogen bromide, Br | exchange of bromine for chlorine | 2.3 | 2.1 |
| COC=CCBr + hydrogen bromide, Br = COC(Br)CCBr | addition of hydrogen bromide to the C=C bond | -18.0 | -7.2 |
| COCCC[N+](=O)[O-] + chlorine, ClCl = COCC(Cl)C[N+](=O)[O-] + hydrogen chloride, Cl | chlorination of a saturated carbon | -27.7 | -27.3 |
| Sc1csc(S)n1 + chlorine, ClCl = Sc1nc(S)c(Cl)s1 + hydrogen chloride, Cl | chlorination of the aromatic ring | -24.7 | -23.6 |
| c1coc(C2COO2)c1 + chlorine, ClCl = Clc1coc(C2COO2)c1 + hydrogen chloride, Cl | chlorination of the aromatic ring | -25.5 | -25.0 |
| CS(=O)C=CC=N + hydrogen chloride, Cl = CS(=O)CC(Cl)C=N | addition of hydrogen chloride to the C=C bond | -12.8 | -2.2 |
| O=CC=CC(O)F + methane, C = CC=CC=O + OCF | exchange of groups with methane | 3.6 | 1.6 |
| O=[N+]([O-])COCOCS + chlorine, ClCl = O=[N+]([O-])COCOC(S)Cl + hydrogen chloride, Cl | chlorination of a saturated carbon | -28.3 | -27.3 |
| N#CC(N)CC1CO1 + water, O = NC(=O)C(N)CC1CO1 | addition of water to the C≡N bond | -20.9 | -9.8 |
| O=C(O)C(S)C(=O)O + methylamine, CN = CNC(=O)C(S)C(=O)O + water, O | condensation of the acid with methylamine | -10.9 | -9.4 |
| CC1CC(CN)OC1=O + chlorine, ClCl = CC1(Cl)CC(CN)OC1=O + hydrogen chloride, Cl | chlorination of a saturated carbon | -28.7 | -27.9 |
| CC(=O)CCCCCN + hydrogen cyanide, C#N = CC(O)(C#N)CCCCCN | addition of hydrogen cyanide to the carbonyl group | -9.4 | 1.7 |